Computed isomers (isolated molecules, 298.15 K)

C12H22OS2 (±0.2 kcal/mol)

{"isomer": "CS[C@H]1C[C@@H](C(C)(C)C)CC[C@@H](C=O)S1", "delta_h_relative_to_the_lowest_isomer_listed_kcal_per_mol": 1.5}
{"isomer": "CS[C@H]1C[C@H](C(C)(C)C)CC[C@@H](C=O)S1", "delta_h_relative_to_the_lowest_isomer_listed_kcal_per_mol": 1.0}
{"isomer": "CS[C@H]1C[C@@H](C(C)(C)C)CC[C@H](C=O)S1", "delta_h_relative_to_the_lowest_isomer_listed_kcal_per_mol": 0.8}
{"isomer": "CS[C@H]1C[C@H](C(C)(C)C)CC[C@H](C=O)S1", "delta_h_relative_to_the_lowest_isomer_listed_kcal_per_mol": 0.0}

C18H30N2O2 (±0.3 kcal/mol)

{"isomer": "C#C[C@]1(CO[C@H]2[C@@H]3C[C@H](NC)C[C@H](C)[C@H]32)C[C@H](OC)CCN1", "delta_h_relative_to_the_lowest_isomer_listed_kcal_per_mol": 28.6}
{"isomer": "C#C[C@]1(CO[C@H]2[C@@H]3C[C@@H](NC)C[C@H](C)[C@@H]32)C[C@H](OC)CCN1", "delta_h_relative_to_the_lowest_isomer_listed_kcal_per_mol": 0.0}

C9H16O2S (±0.2 kcal/mol)

{"isomer": "COC(=O)[C@H]1CCCC[C@H]1SC", "delta_h_relative_to_the_lowest_isomer_listed_kcal_per_mol": 1.2}
{"isomer": "COC(=O)[C@H]1CCCC[C@@H]1SC", "delta_h_relative_to_the_lowest_isomer_listed_kcal_per_mol": 0.0}

C8H16N2O (±0.5 kcal/mol)

{"isomer": "C=C[C@H](COC)N/C=C\\CN", "delta_h_relative_to_the_lowest_isomer_listed_kcal_per_mol": 56.5}
{"isomer": "CN(C)CC(=O)/C=C/CCN", "delta_h_relative_to_the_lowest_isomer_listed_kcal_per_mol": 39.0}
{"isomer": "C1CNCC[C@H]2NCO[C@@H]2C1", "delta_h_relative_to_the_lowest_isomer_listed_kcal_per_mol": 29.0}
{"isomer": "CCN1CCC(C(N)=O)CC1", "delta_h_relative_to_the_lowest_isomer_listed_kcal_per_mol": 0.0}

C12H23BO2 (±0.2 kcal/mol)

{"isomer": "OB(O)[C@@]12CCCCC[C@H]1CCCCC2", "delta_h_relative_to_the_lowest_isomer_listed_kcal_per_mol": 0.8}
{"isomer": "OB(O)[C@@]12CCCCC[C@@H]1CCCCC2", "delta_h_relative_to_the_lowest_isomer_listed_kcal_per_mol": 0.0}

C7H5F3N2O (±0.6 kcal/mol)

{"isomer": "NC(=O)c1cnccc1C(F)(F)F", "delta_h_relative_to_the_lowest_isomer_listed_kcal_per_mol": 8.9}
{"isomer": "NC(=O)c1ccncc1C(F)(F)F", "delta_h_relative_to_the_lowest_isomer_listed_kcal_per_mol": 8.6}
{"isomer": "NC(=O)c1cncc(C(F)(F)F)c1", "delta_h_relative_to_the_lowest_isomer_listed_kcal_per_mol": 5.4}
{"isomer": "NC(=O)c1ccc(C(F)(F)F)nc1", "delta_h_relative_to_the_lowest_isomer_listed_kcal_per_mol": 4.9}
{"isomer": "NC(=O)c1ccc(C(F)(F)F)cn1", "delta_h_relative_to_the_lowest_isomer_listed_kcal_per_mol": 0.0}
{"isomer": "NC(=O)c1cccc(C(F)(F)F)n1", "delta_h_relative_to_the_lowest_isomer_listed_kcal_per_mol": 0.0}

C14H21N3 (±0.7 kcal/mol)

{"isomer": "Cc1nn[nH]c1/C=C/[C@H]1CCCC[C@H]2CC[C@@H]21", "delta_h_relative_to_the_lowest_isomer_listed_kcal_per_mol": 35.3}
{"isomer": "CC[C@H](C)[N@]1C[C@@]1(/C=C/c1ccccn1)NC", "delta_h_relative_to_the_lowest_isomer_listed_kcal_per_mol": 33.3}
{"isomer": "c1ncc(CN[C@H]2C[C@@H]3CCCCC[C@@H]32)cn1", "delta_h_relative_to_the_lowest_isomer_listed_kcal_per_mol": 16.4}
{"isomer": "c1cc(NC[C@H]2CC[C@@H]3CCC[C@H]3C2)cnn1", "delta_h_relative_to_the_lowest_isomer_listed_kcal_per_mol": 11.2}
{"isomer": "c1ccc(CN[C@]23CCC[C@H]2CNCN3)cc1", "delta_h_relative_to_the_lowest_isomer_listed_kcal_per_mol": 1.0}
{"isomer": "c1cncc(NC[C@]23CCC[C@H]2CNCC3)c1", "delta_h_relative_to_the_lowest_isomer_listed_kcal_per_mol": 0.0}

C6H9NO2 (±0.19 kcal/mol)

{"isomer": "CC(=O)C[C@H]1N[C@H]1C=O", "delta_h_relative_to_the_lowest_isomer_listed_kcal_per_mol": 0.8}
{"isomer": "CC(=O)C[C@H]1N[C@@H]1C=O", "delta_h_relative_to_the_lowest_isomer_listed_kcal_per_mol": 0.0}